Reaction enthalpies from bond strengths (computed, isolated molecules, 298.15 K, bond dissociation enthalpies in kcal/mol, machine-learned potential, ±0.6 kcal/mol)

CCCC=NCN + hydrogen peroxide (OO) → ethanol (CCO) + NCN=CCO
Broken: C-C in CCCC=NCN 78.0, O-O in hydrogen peroxide (OO) 50.1
Formed: C-O in ethanol (CCO) 93.9, C-O in NCN=CCO 85.1
ΔH = 128.1 - 179.0 = -50.9 kcal/mol

BrCCc1cccc(-c2ccccc2)c1 + chlorine (ClCl) → ClCCBr + Clc1cccc(-c2ccccc2)c1
Broken: C-C in BrCCc1cccc(-c2ccccc2)c1 101.0, Cl-Cl in chlorine (ClCl) 57.8
Formed: C-Cl in ClCCBr 82.0, C-Cl in Clc1cccc(-c2ccccc2)c1 96.9
ΔH = 158.8 - 178.9 = -20.1 kcal/mol